Acidities, calculated (gas phase, 298.15 K, machine-learned potential, ±1.9 kJ/mol):

C1Nc2nn[nH]c21

| ion formed | atom | deprotonation enthalpy (kJ/mol) |
| --- | --- | --- |
| C1Nc2nn[n-]c21 | N | 1422.0 |
| C1[N-]c2nn[nH]c21 | N | 1528.8 |

CCC1CC(CO)CO1

| ion formed | atom | deprotonation enthalpy (kJ/mol) |
| --- | --- | --- |
| CCC1CC(C[O-])CO1 | O | 1554.6 |

CC(=O)C(=O)CO

| ion formed | atom | deprotonation enthalpy (kJ/mol) |
| --- | --- | --- |
| CC(=O)C(=O)[CH-]O | C | 1440.9 |
| [CH2-]C(=O)C(=O)CO | C | 1447.2 |
| CC(=O)C(=O)C[O-] | O | 1505.0 |

O=C1OCCC1Br

| ion formed | atom | deprotonation enthalpy (kJ/mol) |
| --- | --- | --- |
| O=C1OCC[C-]1Br | C | 1501.3 |

CC(=O)NCOCCF

| ion formed | atom | deprotonation enthalpy (kJ/mol) |
| --- | --- | --- |
| CC(=O)[N-]COCCF | N | 1471.8 |
| [CH2-]C(=O)NCOCCF | C | 1542.3 |

COC(C)OC(C)=O

| ion formed | atom | deprotonation enthalpy (kJ/mol) |
| --- | --- | --- |
| [CH2-]C(=O)OC(C)OC | C | 1534.9 |

C=CC(S)OC(C)=O

| ion formed | atom | deprotonation enthalpy (kJ/mol) |
| --- | --- | --- |
| C=CC([S-])OC(C)=O | S | 1432.2 |
| C=CC(S)OC([CH2-])=O | C | 1516.9 |